# Geometry and vibrations of CN(C)[C@@H]1CC[C@@](C)(Br)CCN1, C9H19BrN2, calculated (isolated molecules, Å, at the energy minimum)

31
C9H19BrN2
C 0.284 -0.174 -3.372
N -0.099 -1.006 -2.247
C 0.845 -2.101 -2.079
C -0.334 -0.217 -1.039
C 0.929 0.465 -0.478
C 1.076 0.563 1.037
C -0.066 1.142 1.869
C 0.457 1.582 3.226
Br -0.760 2.780 0.989
C -1.222 0.170 2.066
C -1.898 -0.372 0.821
N -0.985 -1.091 -0.066
H 0.292 -0.781 -4.276
H 1.282 0.272 -3.257
H -0.441 0.629 -3.501
H 0.599 -2.669 -1.186
H 1.890 -1.769 -2.004
H 0.770 -2.757 -2.945
H -1.033 0.573 -1.347
H 1.807 -0.079 -0.831
H 0.994 1.466 -0.904
H 1.970 1.159 1.237
H 1.260 -0.434 1.447
H -0.344 1.985 3.842
H 0.886 0.715 3.735
H 1.232 2.338 3.118
H -1.975 0.650 2.694
H -0.811 -0.673 2.629
H -2.407 0.447 0.297
H -2.666 -1.075 1.146
H -1.533 -1.736 -0.622

Vibrational wavenumbers, cm⁻¹: 24, 83, 124, 152, 201, 221, 233, 250, 264, 276, 283, 310, 335, 374, 375, 388, 433, 474, 502, 556, 567, 602, 754, 801, 839, 876, 897, 926, 958, 1009, 1016, 1037, 1072, 1079, 1096, 1114, 1124, 1137, 1146, 1189, 1207, 1212, 1222, 1269, 1291, 1308, 1318, 1328, 1368, 1379, 1384, 1406, 1411, 1419, 1430, 1442, 1461, 1467, 1477, 1484, 1490, 1494, 1499, 1501, 1502, 1507, 1515, 1530, 2955, 2960, 2966, 2980, 3020, 3026, 3032, 3049, 3071, 3072, 3078, 3078, 3080, 3094, 3110, 3119, 3136, 3138, 3508
Zero-point energy: 735 kJ/mol
Entropy at 298.15 K (vibrations below 60 cm^-1 counted as 60): 469.9 J/(mol K)
Rotational constants (GHz): 1.174, 0.420, 0.382